# Calculated conformers (isolated molecules, atoms numbered as in the SMILES, hydrogens last, ±0.1 kcal/mol)

## CC(=O)N[C@H]1CCC(=O)[C@H](Cl)C1

conformer	shape	energy above the lowest (kcal/mol)
1	C1-C2-N4-C5 -176°; C2-N4-C5-C6 77°	0.00
2	C1-C2-N4-C5 172°; C2-N4-C5-C6 75°	1.71
3	C1-C2-N4-C5 -13°; C2-N4-C5-C6 152°	2.43
4	C1-C2-N4-C5 179°; C2-N4-C5-C6 -59°	3.12
5	C1-C2-N4-C5 178°; C2-N4-C5-C6 -68°	4.04

## CC(=O)N[C@H]1CCC(=O)[C@H](N(C)C)C1

conformer	shape	energy above the lowest (kcal/mol)
1	C1-C2-N4-C5 174°; C2-N4-C5-C6 76°; C8-C10-N11-C12 66°	0.00
2	C1-C2-N4-C5 180°; C2-N4-C5-C6 158°; C8-C10-N11-C12 -176°	2.53
3	C1-C2-N4-C5 175°; C2-N4-C5-C6 166°; C8-C10-N11-C12 -177°	2.74
4	C1-C2-N4-C5 178°; C2-N4-C5-C6 160°; C8-C10-N11-C12 -59°	3.06
5	C1-C2-N4-C5 178°; C2-N4-C5-C6 72°; C8-C10-N11-C12 71°	3.37